**Bonds broken and formed, calculated (gas phase, 298.15 K, bond dissociation enthalpies in kcal/mol, ±0.5 kcal/mol)**

OCCSc1cscn1 + N (ammonia) → Nc1cscn1 + OCCS: ΔH 3.0 kcal/mol
  broken: C-S in OCCSc1cscn1 90.3, N-H in N (ammonia) 107.2
  formed: C-N in Nc1cscn1 107.2, S-H in OCCS 87.3